## Enthalpies of isomers, computed (gas phase, 298.15 K)

### C18H19F3Si (±1.3 kJ/mol)

{"isomer": "C[Si](C)(C/C=C\\c1cccc(C(F)(F)F)c1)c1ccccc1", "delta_h_relative_to_the_lowest_isomer_listed_kj_per_mol": 1}
{"isomer": "C[Si](C)(C/C=C/c1cccc(C(F)(F)F)c1)c1ccccc1", "delta_h_relative_to_the_lowest_isomer_listed_kj_per_mol": 0}

### C7H11FO2 (±0.8 kJ/mol)

{"isomer": "O=C1CC[C@H](F)C[C@@H]1CO", "delta_h_relative_to_the_lowest_isomer_listed_kj_per_mol": 5}
{"isomer": "O=C1CC[C@H](F)C[C@H]1CO", "delta_h_relative_to_the_lowest_isomer_listed_kj_per_mol": 0}

### C12H19ClN2O2S (±1.2 kJ/mol)

{"isomer": "C[C@H]1CCN[C@@H](CCOCOc2cncs2)[C@@H]1Cl", "delta_h_relative_to_the_lowest_isomer_listed_kj_per_mol": 9}
{"isomer": "C[C@H]1CCN[C@H](CCOCOc2cncs2)[C@H]1Cl", "delta_h_relative_to_the_lowest_isomer_listed_kj_per_mol": 7}
{"isomer": "C[C@H]1CCN[C@H](CCOCOc2cncs2)[C@@H]1Cl", "delta_h_relative_to_the_lowest_isomer_listed_kj_per_mol": 1}
{"isomer": "C[C@H]1CCN[C@@H](CCOCOc2cncs2)[C@H]1Cl", "delta_h_relative_to_the_lowest_isomer_listed_kj_per_mol": 0}

### C8H17NOSi (±2 kJ/mol)

{"isomer": "C=C(C)C/C(=N\\O)[Si](C)(C)C", "delta_h_relative_to_the_lowest_isomer_listed_kj_per_mol": 179}
{"isomer": "C=C(C)/C(C[Si](C)(C)C)=N/O", "delta_h_relative_to_the_lowest_isomer_listed_kj_per_mol": 152}
{"isomer": "C#CC[C@](N)(O)C[Si](C)(C)C", "delta_h_relative_to_the_lowest_isomer_listed_kj_per_mol": 126}
{"isomer": "CC(=O)CCC(=N)[Si](C)(C)C", "delta_h_relative_to_the_lowest_isomer_listed_kj_per_mol": 22}
{"isomer": "CC[C@](O)(C#N)C[Si](C)(C)C", "delta_h_relative_to_the_lowest_isomer_listed_kj_per_mol": 7}
{"isomer": "CC(=O)CC(=N)C[Si](C)(C)C", "delta_h_relative_to_the_lowest_isomer_listed_kj_per_mol": 0}

### C12H16O2 (±1 kJ/mol)

{"isomer": "COC/C=C\\OCc1ccc(C)cc1", "delta_h_relative_to_the_lowest_isomer_listed_kj_per_mol": 3}
{"isomer": "COC/C=C/OCc1ccc(C)cc1", "delta_h_relative_to_the_lowest_isomer_listed_kj_per_mol": 0}

### C11H19Cl (±0.9 kJ/mol)

{"isomer": "Cl[C@@H]1CC[C@@H]2CCCC[C@@H]2CC1", "delta_h_relative_to_the_lowest_isomer_listed_kj_per_mol": 5}
{"isomer": "Cl[C@H]1CC[C@@H]2CCCC[C@@H]2CC1", "delta_h_relative_to_the_lowest_isomer_listed_kj_per_mol": 3}
{"isomer": "ClC1CC[C@H]2CCCC[C@@H]2CC1", "delta_h_relative_to_the_lowest_isomer_listed_kj_per_mol": 0}

### C9H12O3 (±0.9 kJ/mol)

{"isomer": "CC(=O)[C@H]1C[C@H]1/C=C\\CC(=O)O", "delta_h_relative_to_the_lowest_isomer_listed_kj_per_mol": 5}
{"isomer": "CC(=O)[C@H]1C[C@@H]1/C=C/CC(=O)O", "delta_h_relative_to_the_lowest_isomer_listed_kj_per_mol": 1}
{"isomer": "CC(=O)[C@H]1C[C@@H]1/C=C\\CC(=O)O", "delta_h_relative_to_the_lowest_isomer_listed_kj_per_mol": 1}
{"isomer": "CC(=O)[C@H]1C[C@H]1/C=C/CC(=O)O", "delta_h_relative_to_the_lowest_isomer_listed_kj_per_mol": 0}

### C7H7FO (±0.8 kJ/mol)

{"isomer": "CC#C/C=C\\[C@H](F)C=O", "delta_h_relative_to_the_lowest_isomer_listed_kj_per_mol": 3}
{"isomer": "CC#C/C=C/[C@H](F)C=O", "delta_h_relative_to_the_lowest_isomer_listed_kj_per_mol": 0}